# Conformers, calculated (gas phase, atoms numbered as in the SMILES, hydrogens last, machine-learned potential, ±0.4 kJ/mol)

## C=C[C@H]1C[C@@H]2CCC[C@H]1C2

| conformer | shape | energy above the lowest (kJ/mol) |
| --- | --- | --- |
| 1 | C1-C2-C3-C4 121°; C4 on C5 axial; C3 on C9 axial | 0.00 |
| 2 | C1-C2-C3-C4 1°; C4 on C5 axial; C3 on C9 axial | 4.12 |
| 3 | C1-C2-C3-C4 120° | 24.29 |
| 4 | C1-C2-C3-C4 10° | 28.03 |

## CC(=O)C(=O)CS

| conformer | shape | energy above the lowest (kJ/mol) |
| --- | --- | --- |
| 1 | C1-C2-C4-O5 -8°; C2-C4-C6-S7 -73°; C4-C6-S7-H13 78° | 0.00 |
| 2 | C1-C2-C4-O5 0°; C2-C4-C6-S7 168°; C4-C6-S7-H13 29° | 3.78 |
| 3 | C1-C2-C4-O5 0°; C2-C4-C6-S7 -180°; C4-C6-S7-H13 -179° | 7.50 |

## CC(=O)Oc1cccc(NCN)c1

| conformer | shape | energy above the lowest (kJ/mol) |
| --- | --- | --- |
| 1 | C1-C2-O4-C5 -180°; C2-O4-C5-C6 -122°; C8-C9-N10-C11 158°; C9-N10-C11-N12 -58°; N10-C11-N12-H23 60° | 0.00 |
| 2 | C1-C2-O4-C5 -179°; C2-O4-C5-C6 79°; C8-C9-N10-C11 -23°; C9-N10-C11-N12 -62°; N10-C11-N12-H23 57° | 4.05 |
| 3 | C1-C2-O4-C5 -180°; C2-O4-C5-C6 -126°; C8-C9-N10-C11 -173°; C9-N10-C11-N12 -81°; N10-C11-N12-H23 -56° | 4.61 |
| 4 | C1-C2-O4-C5 179°; C2-O4-C5-C6 -126°; C8-C9-N10-C11 155°; C9-N10-C11-N12 -64°; N10-C11-N12-H23 -172° | 4.61 |
| 5 | C1-C2-O4-C5 180°; C2-O4-C5-C6 118°; C8-C9-N10-C11 -163°; C9-N10-C11-N12 175°; N10-C11-N12-H23 -67° | 9.34 |

## N#C[C@H](CB(O)O)C(F)F

| conformer | shape | energy above the lowest (kJ/mol) |
| --- | --- | --- |
| 1 | C2-C3-C4-B5 68°; C3-C4-B5-O6 -161°; C4-B5-O6-H14 4°; C4-B5-O7-H15 179°; C2-C3-C8-F9 69° | 0.00 |
| 2 | C2-C3-C4-B5 -60°; C3-C4-B5-O6 164°; C4-B5-O6-H14 -3°; C4-B5-O7-H15 179°; C2-C3-C8-F9 -65° | 2.21 |
| 3 | C2-C3-C4-B5 164°; C3-C4-B5-O6 141°; C4-B5-O6-H14 -5°; C4-B5-O7-H15 -179°; C2-C3-C8-F9 176° | 3.74 |

## ClN1CCOCC1

| conformer | shape | energy above the lowest (kJ/mol) |
| --- | --- | --- |
| 1 | Cl1 on N2 equatorial | 0.00 |
| 2 | Cl1 on N2 axial | 7.97 |